Effects of one substituent, calculated (isolated molecules, 298.15 K, machine-learned potential, ±0.6 kcal/mol)

**Hydrolysis of the C(=O)-O bond with O**

{"substituent": "bromo", "molecule": "CC(C)CC(=O)OCBr", "product": "CC(C)CC(=O)O + OCBr", "reaction_enthalpy_kcal_per_mol": 1.0}
{"substituent": "carbamoyl", "molecule": "CC(C)CC(=O)OCC(N)=O", "product": "CC(C)CC(=O)O + NC(=O)CO", "reaction_enthalpy_kcal_per_mol": 1.8}
{"substituent": "acetamido", "molecule": "CC(=O)NCOC(=O)CC(C)C", "product": "CC(=O)NCO + CC(C)CC(=O)O", "reaction_enthalpy_kcal_per_mol": 2.7}
{"substituent": "vinyl", "molecule": "C=CCOC(=O)CC(C)C", "product": "C=CCO + CC(C)CC(=O)O", "reaction_enthalpy_kcal_per_mol": 3.8}
{"substituent": "cyclopropyl", "molecule": "CC(C)CC(=O)OCC1CC1", "product": "CC(C)CC(=O)O + OCC1CC1", "reaction_enthalpy_kcal_per_mol": 4.1}
{"substituent": "benzyl", "molecule": "CC(C)CC(=O)OCCc1ccccc1", "product": "CC(C)CC(=O)O + OCCc1ccccc1", "reaction_enthalpy_kcal_per_mol": 4.3}
{"substituent": "methyl", "molecule": "CCOC(=O)CC(C)C", "product": "CC(C)CC(=O)O + CCO", "reaction_enthalpy_kcal_per_mol": 4.6}
{"substituent": "ethyl", "molecule": "CCCOC(=O)CC(C)C", "product": "CC(C)CC(=O)O + CCCO", "reaction_enthalpy_kcal_per_mol": 4.7}

**Proton affinity**

{"substituent": "bromo", "molecule": "C=C(C)CC(=O)Br", "product": "C=C(C)CC(=[OH+])Br", "proton_affinity_kcal_per_mol": 184.3}
{"substituent": "H", "molecule": "C=C(C)CC=O", "product": "C=C(C)CC=[OH+]", "proton_affinity_kcal_per_mol": 193.3}
{"substituent": "acetyl", "molecule": "C=C(C)CC(=O)C(C)=O", "product": "C=C(C)CC(=[OH+])C(C)=O", "proton_affinity_kcal_per_mol": 193.6}
{"substituent": "ethynyl", "molecule": "C#CC(=O)CC(=C)C", "product": "C#CC(=[OH+])CC(=C)C", "proton_affinity_kcal_per_mol": 198.7}
{"substituent": "4-nitrophenyl", "molecule": "C=C(C)CC(=O)c1ccc([N+](=O)[O-])cc1", "product": "C=C(C)CC(=[OH+])c1ccc([N+](=O)[O-])cc1", "proton_affinity_kcal_per_mol": 202.3}
{"substituent": "methoxy", "molecule": "C=C(C)CC(=O)OC", "product": "C=C(C)CC(=[OH+])OC", "proton_affinity_kcal_per_mol": 203.3}
{"substituent": "vinyl", "molecule": "C=CC(=O)CC(=C)C", "product": "C=CC(=[OH+])CC(=C)C", "proton_affinity_kcal_per_mol": 206.2}
{"substituent": "cyclobutyl", "molecule": "C=C(C)CC(=O)C1CCC1", "product": "C=C(C)CC(=[OH+])C1CCC1", "proton_affinity_kcal_per_mol": 208.1}

{"substituent": "carboxy", "molecule": "O=C(NC(O)C(=O)O)c1ccccc1", "product": "O=C(O)C(O)NC(=[OH+])c1ccccc1", "proton_affinity_kcal_per_mol": 207.5}
{"substituent": "mercapto", "molecule": "O=C(NC(O)S)c1ccccc1", "product": "OC(S)NC(=[OH+])c1ccccc1", "proton_affinity_kcal_per_mol": 211.2}
{"substituent": "isopropyl", "molecule": "CC(C)C(O)NC(=O)c1ccccc1", "product": "CC(C)C(O)NC(=[OH+])c1ccccc1", "proton_affinity_kcal_per_mol": 215.3}
{"substituent": "methyl", "molecule": "CC(O)NC(=O)c1ccccc1", "product": "CC(O)NC(=[OH+])c1ccccc1", "proton_affinity_kcal_per_mol": 216.6}
{"substituent": "tert-butyl", "molecule": "CC(C)(C)C(O)NC(=O)c1ccccc1", "product": "CC(C)(C)C(O)NC(=[OH+])c1ccccc1", "proton_affinity_kcal_per_mol": 219.5}
{"substituent": "acetamido", "molecule": "CC(=O)NC(O)NC(=O)c1ccccc1", "product": "CC(=O)NC(O)NC(=[OH+])c1ccccc1", "proton_affinity_kcal_per_mol": 224.0}
{"substituent": "aminomethyl", "molecule": "NCC(O)NC(=O)c1ccccc1", "product": "NCC(O)NC(=[OH+])c1ccccc1", "proton_affinity_kcal_per_mol": 225.0}
{"substituent": "dimethylamino", "molecule": "CN(C)C(O)NC(=O)c1ccccc1", "product": "CN(C)C(O)NC(=[OH+])c1ccccc1", "proton_affinity_kcal_per_mol": 225.8}